Conformers of N#CCC(=S)OCO (calculated, isolated molecules, atoms numbered as in the SMILES, hydrogens last, ±0.4 kJ/mol)

conformer,shape,energy above the lowest (kJ/mol)
1,C2-C3-C4-S5 130°; C3-C4-O6-C7 178°; C4-O6-C7-O8 72°; O6-C7-O8-H13 -78°,0.0
2,C2-C3-C4-S5 131°; C3-C4-O6-C7 -177°; C4-O6-C7-O8 -71°; O6-C7-O8-H13 78°,2.5
3,C2-C3-C4-S5 127°; C3-C4-O6-C7 178°; C4-O6-C7-O8 179°; O6-C7-O8-H13 71°,11.1
4,C2-C3-C4-S5 128°; C3-C4-O6-C7 175°; C4-O6-C7-O8 -78°; O6-C7-O8-H13 -69°,12.9
5,C2-C3-C4-S5 133°; C3-C4-O6-C7 -177°; C4-O6-C7-O8 82°; O6-C7-O8-H13 73°,13.9

13
N#CCC(=S)OCO conformer 1, 0.0 kJ/mol
N -2.88 -1.81 0.06
C -1.85 -1.62 -0.43
C -0.54 -1.40 -1.04
C 0.33 -0.49 -0.19
S 1.86 -0.87 0.22
O -0.32 0.62 0.10
C 0.35 1.59 0.94
O 1.36 2.24 0.28
H -0.03 -2.35 -1.18
H -0.68 -0.92 -2.01
H 0.70 1.06 1.82
H -0.42 2.31 1.17
H 2.12 1.64 0.25

13
N#CCC(=S)OCO conformer 2, 2.5 kJ/mol
N -1.16 -3.07 0.55
C -1.35 -1.93 0.63
C -1.61 -0.50 0.73
C -0.57 0.33 -0.00
S -0.97 1.53 -1.04
O 0.64 -0.04 0.36
C 1.77 0.70 -0.19
O 1.95 0.45 -1.52
H -2.59 -0.27 0.32
H -1.59 -0.21 1.78
H 2.62 0.31 0.36
H 1.58 1.75 0.03
H 1.29 0.95 -2.01

13
N#CCC(=S)OCO conformer 3, 11.1 kJ/mol
N -2.84 -1.43 0.34
C -2.23 -0.73 -0.33
C -1.44 0.15 -1.20
C 0.04 0.07 -0.88
S 1.18 -0.23 -2.00
O 0.23 0.31 0.40
C 1.59 0.23 0.91
O 1.55 0.53 2.24
H -1.77 1.18 -1.05
H -1.60 -0.12 -2.24
H 2.19 0.98 0.40
H 1.96 -0.77 0.69
H 1.14 -0.19 2.72

13
N#CCC(=S)OCO conformer 4, 12.9 kJ/mol
N 2.11 -0.52 2.28
C 1.15 -0.94 1.78
C -0.05 -1.47 1.15
C -0.36 -0.76 -0.16
S -0.60 -1.54 -1.56
O -0.41 0.55 0.06
C -0.58 1.44 -1.06
O 0.61 1.61 -1.74
H -0.90 -1.32 1.82
H 0.07 -2.53 0.96
H -0.95 2.35 -0.60
H -1.30 1.01 -1.75
H 1.21 2.11 -1.19